## Computed geometry and vibrations (gas phase, Å, at the energy minimum)

### O=C(N[C@H]1CCC[C@H]2CC[C@@H]2C1)c1ccccc1Cl, C16H20ClNO

39
C16H20ClNO
O -1.55 1.90 0.44
C -0.57 1.96 -0.30
N 0.24 0.90 -0.48
C 0.02 -0.35 0.23
C -1.14 -1.15 -0.40
C -1.96 -1.95 0.61
C -1.29 -3.19 1.19
C 0.09 -2.91 1.74
C 1.01 -4.05 2.21
C 2.20 -3.29 1.58
C 1.17 -2.55 0.70
C 1.35 -1.10 0.30
C -0.31 3.22 -1.08
C -1.44 4.03 -1.27
C -1.38 5.22 -1.97
C -0.17 5.65 -2.49
C 0.97 4.89 -2.31
C 0.90 3.68 -1.62
Cl 2.41 2.83 -1.44
H 1.05 0.99 -1.08
H -0.30 -0.07 1.23
H -0.76 -1.80 -1.20
H -1.81 -0.42 -0.87
H -2.24 -1.27 1.42
H -2.90 -2.25 0.14
H -1.93 -3.62 1.97
H -1.20 -3.95 0.41
H 0.05 -2.13 2.51
H 1.04 -4.28 3.28
H 0.79 -4.97 1.66
H 2.65 -2.61 2.30
H 2.98 -3.87 1.09
H 0.98 -3.15 -0.19
H 1.99 -0.58 1.02
H 1.86 -1.04 -0.67
H -2.36 3.68 -0.84
H -2.27 5.81 -2.10
H -0.10 6.58 -3.03
H 1.93 5.21 -2.69

Vibrational wavenumbers, cm⁻¹: 15, 32, 44, 59, 106, 134, 138, 162, 197, 210, 240, 275, 296, 317, 322, 328, 370, 423, 430, 446, 467, 479, 490, 494, 516, 578, 640, 656, 703, 733, 761, 769, 795, 802, 841, 852, 876, 889, 892, 915, 943, 945, 957, 983, 1010, 1017, 1042, 1058, 1066, 1071, 1078, 1091, 1106, 1139, 1144, 1156, 1167, 1177, 1184, 1212, 1218, 1231, 1250, 1255, 1265, 1268, 1285, 1293, 1309, 1311, 1312, 1335, 1353, 1361, 1380, 1390, 1396, 1414, 1420, 1467, 1483, 1487, 1491, 1496, 1500, 1503, 1509, 1563, 1609, 1642, 1709, 3007, 3008, 3018, 3022, 3027, 3033, 3052, 3055, 3056, 3058, 3070, 3076, 3093, 3113, 3124, 3192, 3204, 3214, 3219, 3641
Zero-point energy: 873 kJ/mol
Entropy at 298.15 K (vibrations below 60 cm^-1 counted as 60): 552.3 J/(mol K)
Rotational constants (GHz): 0.811, 0.160, 0.138

### O=C(N[C@H]1CCC[C@H]2CCC[C@@H]21)c1ccoc1, C14H19NO2

36
C14H19NO2
O -1.62 0.29 2.18
C -0.42 0.07 2.25
N 0.46 0.38 1.26
C 0.03 0.90 -0.03
C 1.05 1.92 -0.54
C 0.68 2.47 -1.92
C 0.46 1.36 -2.94
C -0.57 0.38 -2.41
C -0.87 -0.88 -3.22
C -1.51 -1.85 -2.20
C -1.23 -1.25 -0.80
C -0.16 -0.19 -1.06
C 0.19 -0.55 3.45
C 1.56 -0.80 3.80
C 1.53 -1.41 5.00
O 0.25 -1.56 5.44
C -0.55 -1.02 4.49
H 1.41 0.08 1.35
H -0.93 1.39 0.15
H 1.16 2.73 0.18
H 2.03 1.42 -0.61
H 1.46 3.16 -2.26
H -0.24 3.05 -1.82
H 1.40 0.82 -3.12
H 0.14 1.79 -3.90
H -1.52 0.93 -2.25
H -1.51 -0.69 -4.08
H 0.07 -1.28 -3.60
H -2.57 -1.96 -2.37
H -1.07 -2.85 -2.29
H -0.93 -2.00 -0.07
H -2.12 -0.76 -0.40
H 0.81 -0.70 -1.20
H 2.45 -0.56 3.24
H 2.29 -1.79 5.66
H -1.61 -1.05 4.66

Vibrational wavenumbers, cm⁻¹: 26, 28, 57, 60, 72, 123, 164, 183, 205, 253, 268, 296, 325, 393, 427, 433, 452, 475, 505, 552, 586, 610, 621, 632, 737, 761, 767, 807, 842, 849, 860, 869, 881, 888, 891, 919, 933, 963, 977, 997, 1023, 1042, 1051, 1064, 1087, 1102, 1104, 1132, 1145, 1149, 1171, 1204, 1208, 1216, 1219, 1243, 1259, 1271, 1275, 1282, 1302, 1313, 1321, 1327, 1343, 1347, 1361, 1376, 1381, 1387, 1407, 1414, 1419, 1489, 1492, 1494, 1501, 1503, 1521, 1540, 1552, 1632, 1726, 2959, 2983, 3000, 3013, 3026, 3035, 3055, 3066, 3066, 3070, 3080, 3084, 3089, 3100, 3117, 3251, 3292, 3300, 3637
Zero-point energy: 821 kJ/mol
Entropy at 298.15 K (vibrations below 60 cm^-1 counted as 60): 520.7 J/(mol K)
Rotational constants (GHz): 0.995, 0.234, 0.210

### O=C(N[C@H]1CCC[C@@H]2CCC[C@@H]21)c1ccoc1, C14H19NO2

36
C14H19NO2
O -2.18 -0.94 -1.35
C -1.32 -0.21 -1.82
N -0.20 0.14 -1.13
C 0.10 -0.42 0.17
C 0.77 -1.79 0.06
C 1.02 -2.38 1.44
C 1.90 -1.45 2.27
C 1.36 -0.03 2.33
C 0.09 0.16 3.18
C -0.63 1.40 2.60
C 0.19 1.82 1.36
C 0.96 0.56 0.97
C -1.44 0.36 -3.18
C -0.63 1.34 -3.87
C -1.20 1.49 -5.08
O -2.29 0.69 -5.21
C -2.42 0.02 -4.04
H 0.53 0.63 -1.62
H -0.86 -0.55 0.67
H 1.72 -1.68 -0.48
H 0.13 -2.44 -0.54
H 1.49 -3.36 1.35
H 0.06 -2.54 1.94
H 2.02 -1.84 3.28
H 2.90 -1.43 1.82
H 2.14 0.63 2.74
H 0.35 0.28 4.23
H -0.55 -0.72 3.11
H -0.70 2.21 3.32
H -1.65 1.15 2.31
H 0.90 2.60 1.63
H -0.43 2.20 0.56
H 1.85 0.79 0.37
H 0.23 1.86 -3.51
H -0.97 2.10 -5.93
H -3.24 -0.67 -3.96

Vibrational wavenumbers, cm⁻¹: 22, 30, 52, 60, 88, 116, 166, 187, 198, 241, 286, 315, 345, 391, 408, 430, 452, 477, 534, 584, 608, 620, 637, 669, 738, 764, 791, 807, 841, 848, 850, 860, 878, 887, 888, 909, 922, 937, 981, 990, 1025, 1046, 1051, 1063, 1066, 1083, 1102, 1106, 1125, 1143, 1182, 1204, 1207, 1208, 1222, 1245, 1258, 1260, 1272, 1285, 1303, 1306, 1327, 1336, 1346, 1353, 1365, 1376, 1377, 1400, 1401, 1412, 1417, 1487, 1492, 1495, 1500, 1507, 1523, 1538, 1549, 1633, 1724, 3003, 3009, 3014, 3028, 3035, 3048, 3054, 3064, 3066, 3068, 3084, 3090, 3091, 3100, 3117, 3251, 3293, 3299, 3636
Zero-point energy: 822 kJ/mol
Entropy at 298.15 K (vibrations below 60 cm^-1 counted as 60): 517.6 J/(mol K)
Rotational constants (GHz): 1.085, 0.230, 0.215

### O=C(N[C@H]1CCC[C@H]2CCC[C@]23CC[C@H]13)c1ncco1, C16H22N2O2

42
C16H22N2O2
O 0.47 2.29 2.65
C -0.36 2.55 1.79
N -0.72 1.73 0.78
C -0.14 0.40 0.64
C -0.85 -0.58 1.58
C -0.07 -1.86 1.89
C 0.23 -2.77 0.70
C 1.24 -2.18 -0.28
C 1.83 -3.23 -1.23
C 0.78 -3.40 -2.34
C -0.06 -2.10 -2.30
C 0.62 -1.19 -1.27
C 1.62 -0.20 -1.93
C 0.55 0.91 -1.80
C -0.25 0.01 -0.83
C -1.10 3.84 1.77
N -2.02 4.20 0.93
C -2.39 5.47 1.35
C -1.65 5.79 2.44
O -0.82 4.75 2.72
H -1.44 2.05 0.16
H 0.91 0.49 0.93
H -1.82 -0.83 1.15
H -1.03 -0.06 2.52
H -0.65 -2.42 2.62
H 0.87 -1.59 2.37
H -0.70 -3.03 0.18
H 0.63 -3.71 1.09
H 2.03 -1.70 0.30
H 2.07 -4.16 -0.72
H 2.76 -2.84 -1.66
H 0.15 -4.26 -2.15
H 1.24 -3.55 -3.31
H -1.08 -2.32 -1.98
H -0.14 -1.61 -3.28
H 2.48 -0.02 -1.29
H 1.96 -0.44 -2.93
H 0.89 1.87 -1.39
H 0.02 1.10 -2.73
H -1.31 -0.10 -1.07
H -3.14 6.05 0.85
H -1.59 6.65 3.09

Vibrational wavenumbers, cm⁻¹: 26, 30, 42, 68, 71, 87, 110, 161, 178, 193, 227, 237, 262, 287, 312, 331, 360, 398, 429, 441, 482, 491, 512, 530, 609, 624, 664, 666, 711, 737, 778, 798, 800, 807, 832, 864, 869, 878, 893, 903, 909, 927, 931, 944, 961, 968, 976, 1004, 1021, 1039, 1053, 1070, 1080, 1091, 1114, 1125, 1127, 1143, 1146, 1154, 1163, 1189, 1216, 1218, 1226, 1232, 1236, 1243, 1266, 1268, 1278, 1287, 1294, 1302, 1308, 1314, 1329, 1341, 1350, 1358, 1376, 1396, 1399, 1400, 1404, 1420, 1480, 1483, 1487, 1494, 1495, 1499, 1504, 1520, 1535, 1559, 1595, 1753, 3013, 3014, 3015, 3020, 3026, 3040, 3046, 3048, 3050, 3059, 3063, 3068, 3070, 3079, 3083, 3092, 3102, 3112, 3126, 3277, 3308, 3604
Zero-point energy: 957 kJ/mol
Entropy at 298.15 K (vibrations below 60 cm^-1 counted as 60): 563.9 J/(mol K)
Rotational constants (GHz): 0.909, 0.163, 0.150

### O=C(N[C@H]1CCC[C@H]2CCC[C@@]23CC[C@H]13)c1ncco1, C16H22N2O2

42
C16H22N2O2
O -1.68 -3.38 -0.31
C -1.60 -2.73 0.72
N -0.96 -1.56 0.86
C -0.27 -0.92 -0.25
C -1.25 -0.20 -1.21
C -1.72 1.21 -0.79
C -0.71 2.41 -0.87
C 0.60 2.00 -1.50
C 1.69 2.94 -2.00
C 2.82 1.94 -2.36
C 2.45 0.58 -1.68
C 1.42 1.05 -0.64
C 2.22 1.48 0.63
C 1.91 0.06 1.20
C 0.66 0.12 0.30
C -2.23 -3.19 1.99
N -2.22 -2.57 3.13
C -2.94 -3.41 3.98
C -3.33 -4.49 3.27
O -2.88 -4.37 2.00
H -0.97 -1.13 1.77
H 0.25 -1.71 -0.80
H -2.14 -0.83 -1.30
H -0.80 -0.17 -2.20
H -2.57 1.45 -1.44
H -2.14 1.16 0.22
H -0.54 2.82 0.13
H -1.16 3.22 -1.45
H 0.33 1.42 -2.39
H 1.38 3.54 -2.86
H 2.00 3.63 -1.21
H 2.91 1.82 -3.44
H 3.79 2.29 -2.00
H 3.32 0.09 -1.25
H 1.99 -0.10 -2.40
H 3.27 1.75 0.49
H 1.71 2.25 1.21
H 1.76 -0.04 2.27
H 2.63 -0.67 0.85
H -0.00 0.81 0.85
H -3.11 -3.17 5.01
H -3.89 -5.38 3.50

Vibrational wavenumbers, cm⁻¹: 26, 31, 44, 73, 101, 124, 172, 173, 187, 202, 225, 237, 240, 258, 302, 365, 384, 403, 465, 468, 502, 508, 543, 561, 616, 623, 626, 661, 672, 732, 768, 778, 797, 799, 804, 834, 875, 878, 886, 892, 894, 915, 931, 952, 962, 968, 974, 996, 1007, 1023, 1035, 1056, 1082, 1102, 1114, 1119, 1146, 1153, 1154, 1161, 1166, 1194, 1206, 1217, 1220, 1234, 1239, 1245, 1255, 1260, 1271, 1290, 1303, 1306, 1317, 1320, 1334, 1345, 1349, 1364, 1376, 1379, 1388, 1415, 1444, 1469, 1487, 1493, 1494, 1498, 1507, 1513, 1516, 1522, 1535, 1560, 1595, 1756, 2986, 2998, 3026, 3039, 3042, 3045, 3054, 3055, 3064, 3066, 3070, 3073, 3086, 3091, 3099, 3099, 3115, 3118, 3132, 3277, 3309, 3606
Zero-point energy: 959 kJ/mol
Entropy at 298.15 K (vibrations below 60 cm^-1 counted as 60): 552.2 J/(mol K)
Rotational constants (GHz): 0.891, 0.160, 0.156

### O=C(N[C@H]1CCC[C@H]2CCC[C@@]23CC[C@@H]13)c1ncco1, C16H22N2O2

42
C16H22N2O2
O 2.90 -0.68 2.15
C 3.04 -0.25 1.02
N 2.05 0.02 0.15
C 0.65 -0.17 0.51
C 0.17 0.96 1.43
C -1.01 0.57 2.32
C -2.36 0.47 1.62
C -2.45 -0.59 0.53
C -3.89 -0.77 0.02
C -3.78 -1.32 -1.42
C -2.27 -1.41 -1.68
C -1.66 -0.36 -0.76
C -1.68 1.05 -1.40
C -0.17 0.90 -1.72
C -0.11 -0.35 -0.80
C 4.39 0.04 0.45
N 4.66 0.50 -0.73
C 6.04 0.58 -0.76
C 6.52 0.15 0.43
O 5.47 -0.20 1.22
H 2.30 0.40 -0.75
H 0.60 -1.10 1.08
H 1.01 1.20 2.08
H -0.06 1.86 0.85
H -0.78 -0.38 2.81
H -1.09 1.32 3.12
H -3.12 0.24 2.37
H -2.64 1.44 1.21
H -2.10 -1.54 0.95
H -4.40 0.19 0.02
H -4.46 -1.43 0.68
H -4.27 -2.29 -1.54
H -4.25 -0.64 -2.12
H -2.00 -1.25 -2.73
H -1.89 -2.39 -1.39
H -1.87 1.86 -0.70
H -2.34 1.18 -2.26
H 0.03 0.66 -2.76
H 0.46 1.74 -1.43
H 0.30 -1.23 -1.29
H 6.58 0.94 -1.62
H 7.50 0.04 0.85

Vibrational wavenumbers, cm⁻¹: 29, 35, 45, 62, 77, 106, 131, 160, 177, 200, 220, 239, 268, 272, 315, 326, 361, 379, 439, 480, 492, 516, 524, 546, 603, 623, 633, 660, 667, 739, 767, 777, 798, 801, 840, 853, 872, 878, 882, 898, 914, 926, 931, 952, 964, 974, 981, 1001, 1026, 1031, 1048, 1078, 1088, 1095, 1101, 1114, 1132, 1138, 1146, 1162, 1171, 1190, 1214, 1219, 1227, 1237, 1247, 1250, 1266, 1272, 1276, 1289, 1295, 1307, 1320, 1335, 1339, 1345, 1354, 1361, 1375, 1385, 1398, 1409, 1409, 1423, 1478, 1486, 1490, 1492, 1494, 1499, 1508, 1519, 1534, 1557, 1595, 1753, 2986, 3018, 3020, 3026, 3029, 3038, 3040, 3047, 3055, 3058, 3060, 3064, 3072, 3079, 3089, 3091, 3109, 3112, 3126, 3277, 3308, 3609
Zero-point energy: 958 kJ/mol
Entropy at 298.15 K (vibrations below 60 cm^-1 counted as 60): 561.1 J/(mol K)
Rotational constants (GHz): 0.886, 0.162, 0.149